Calculated enthalpies of homolysis (isolated molecules, 298.15 K, ±0.5 kcal/mol)

**COCC#CCC(=O)O**

| bond | radicals formed | enthalpy of homolysis (kcal/mol) |
| --- | --- | --- |
| C-O | methyl radical, [CH3] + [O]CC#CCC(=O)O | 85.2 |
| C-O | methoxy radical, C[O] + [CH2]C#CCC(=O)O | 72.9 |
| C-C | [CH2]OC + [C]#CCC(=O)O | 120.4 |
| C-C | [C]#CCOC + [CH2]C(=O)O | 118.7 |
| C-C | [CH2]C#CCOC + O=[C]O | 79.6 |
| C-O | COCC#CC[C]=O + hydroxyl radical, [OH] | 109.1 |
| C-H | [CH2]OCC#CCC(=O)O + hydrogen atom, [H] | 97.9 |
| C-H | CO[CH]C#CCC(=O)O + hydrogen atom, [H] | 83.9 |
| C-H | COCC#C[CH]C(=O)O + hydrogen atom, [H] | 84.9 |
| O-H | COCC#CCC([O])=O + hydrogen atom, [H] | 109.7 |

**NCCCC(Cl)c1ccco1**

| bond | radicals formed | enthalpy of homolysis (kcal/mol) |
| --- | --- | --- |
| C-N | amino radical, [NH2] + [CH2]CCC(Cl)c1ccco1 | 85.6 |
| C-C | [CH2]N + [CH2]CC(Cl)c1ccco1 | 82.6 |
| C-C | [CH2]CN + [CH2]C(Cl)c1ccco1 | 90.4 |
| C-C | [CH2]CCN + Cl[CH]c1ccco1 | 76.1 |
| C-Cl | NCCC[CH]c1ccco1 + chlorine atom, [Cl] | 69.5 |
| C-C | NCCC[CH]Cl + [c]1ccco1 | 109.0 |
| N-H | [NH]CCCC(Cl)c1ccco1 + hydrogen atom, [H] | 99.6 |
| C-H | N[CH]CCC(Cl)c1ccco1 + hydrogen atom, [H] | 91.9 |
| C-H | NC[CH]CC(Cl)c1ccco1 + hydrogen atom, [H] | 99.2 |
| C-H | NCC[CH]C(Cl)c1ccco1 + hydrogen atom, [H] | 98.4 |
| C-H | NCCC[C](Cl)c1ccco1 + hydrogen atom, [H] | 82.5 |
| C-H | NCCCC(Cl)c1[c]cco1 + hydrogen atom, [H] | 120.2 |
| C-H | NCCCC(Cl)c1c[c]co1 + hydrogen atom, [H] | 119.9 |
| C-H | NCCCC(Cl)c1cc[c]o1 + hydrogen atom, [H] | 119.8 |

**CSC1CCCC(N)O1**

| bond | radicals formed | enthalpy of homolysis (kcal/mol) |
| --- | --- | --- |
| C-S | methyl radical, [CH3] + NC1CCCC([S])O1 | 74.7 |
| C-S | C[S] + NC1CCC[CH]O1 | 70.7 |
| C-N | CSC1CCC[CH]O1 + amino radical, [NH2] | 90.2 |
| C-H | [CH2]SC1CCCC(N)O1 + hydrogen atom, [H] | 94.7 |
| C-H | CS[C]1CCCC(N)O1 + hydrogen atom, [H] | 91.3 |
| C-H | CSC1[CH]CCC(N)O1 + hydrogen atom, [H] | 100.9 |
| C-H | CSC1C[CH]CC(N)O1 + hydrogen atom, [H] | 98.8 |
| C-H | CSC1CC[CH]C(N)O1 + hydrogen atom, [H] | 100.0 |
| C-H | CSC1CCC[C](N)O1 + hydrogen atom, [H] | 94.4 |
| N-H | CSC1CCCC([NH])O1 + hydrogen atom, [H] | 101.9 |

**CSCOC(=O)c1cccc(NC(C)=O)c1**

| bond | radicals formed | enthalpy of homolysis (kcal/mol) |
| --- | --- | --- |
| C-S | methyl radical, [CH3] + CC(=O)Nc1cccc(C(=O)OC[S])c1 | 73.3 |
| C-S | C[S] + [CH2]OC(=O)c1cccc(NC(C)=O)c1 | 71.6 |
| C-O | [CH2]SC + CC(=O)Nc1cccc(C([O])=O)c1 | 80.9 |
| C-O | CSC[O] + CC(=O)Nc1cccc([C]=O)c1 | 97.5 |
| C-C | CSCO[C]=O + CC(=O)Nc1c[c]ccc1 | 107.6 |
| C-N | CSCOC(=O)c1c[c]ccc1 + CC([NH])=O | 109.9 |
| C-N | CSCOC(=O)c1cccc([NH])c1 + acetyl radical, C[C]=O | 83.5 |
| C-C | CSCOC(=O)c1cccc(N[C]=O)c1 + methyl radical, [CH3] | 88.1 |
| C-H | [CH2]SCOC(=O)c1cccc(NC(C)=O)c1 + hydrogen atom, [H] | 95.0 |
| C-H | CS[CH]OC(=O)c1cccc(NC(C)=O)c1 + hydrogen atom, [H] | 94.0 |
| C-H | CSCOC(=O)c1[c]ccc(NC(C)=O)c1 + hydrogen atom, [H] | 114.7 |
| C-H | CSCOC(=O)c1c[c]cc(NC(C)=O)c1 + hydrogen atom, [H] | 113.0 |
| C-H | CSCOC(=O)c1cc[c]c(NC(C)=O)c1 + hydrogen atom, [H] | 113.0 |
| N-H | CSCOC(=O)c1cccc([N]C(C)=O)c1 + hydrogen atom, [H] | 96.8 |
| C-H | [CH2]C(=O)Nc1cccc(C(=O)OCSC)c1 + hydrogen atom, [H] | 98.1 |
| C-H | CSCOC(=O)c1[c]c(NC(C)=O)ccc1 + hydrogen atom, [H] | 113.8 |

**CC(C)(C)C1CC(O)CO1**

| bond | radicals formed | enthalpy of homolysis (kcal/mol) |
| --- | --- | --- |
| C-C | methyl radical, [CH3] + C[C](C)C1CC(O)CO1 | 88.2 |
| C-C | tert-butyl radical, C[C](C)C + OC1C[CH]OC1 | 83.1 |
| C-O | CC(C)(C)C1C[CH]CO1 + hydroxyl radical, [OH] | 94.9 |
| C-H | [CH2]C(C)(C)C1CC(O)CO1 + hydrogen atom, [H] | 102.3 |
| C-H | CC(C)(C)[C]1CC(O)CO1 + hydrogen atom, [H] | 93.5 |
| C-H | CC(C)(C)C1[CH]C(O)CO1 + hydrogen atom, [H] | 98.4 |
| C-H | CC(C)(C)C1C[C](O)CO1 + hydrogen atom, [H] | 96.8 |
| O-H | CC(C)(C)C1CC([O])CO1 + hydrogen atom, [H] | 106.1 |
| C-H | CC(C)(C)C1CC(O)[CH]O1 + hydrogen atom, [H] | 93.3 |

**C=Cc1cccc(OCC2CC2)c1**

| bond | radicals formed | enthalpy of homolysis (kcal/mol) |
| --- | --- | --- |
| C-C | vinyl radical, [CH]=C + [c]1cccc(OCC2CC2)c1 | 115.7 |
| C-O | C=Cc1c[c]ccc1 + [O]CC1CC1 | 101.5 |
| C-O | C=Cc1cccc([O])c1 + [CH2]C1CC1 | 65.1 |
| C-C | [CH2]Oc1cccc(C=C)c1 + [CH]1CC1 | 97.1 |
| C-H | [CH]=Cc1cccc(OCC2CC2)c1 + hydrogen atom, [H] | 110.8 |
| C-H | C=[C]c1cccc(OCC2CC2)c1 + hydrogen atom, [H] | 103.3 |
| C-H | C=Cc1[c]ccc(OCC2CC2)c1 + hydrogen atom, [H] | 113.3 |
| C-H | C=Cc1c[c]cc(OCC2CC2)c1 + hydrogen atom, [H] | 112.5 |
| C-H | C=Cc1cc[c]c(OCC2CC2)c1 + hydrogen atom, [H] | 113.0 |
| C-H | C=Cc1cccc(O[CH]C2CC2)c1 + hydrogen atom, [H] | 94.7 |
| C-H | C=Cc1cccc(OC[C]2CC2)c1 + hydrogen atom, [H] | 107.8 |
| C-H | C=Cc1cccc(OCC2[CH]C2)c1 + hydrogen atom, [H] | 109.1 |
| C-H | C=Cc1[c]c(OCC2CC2)ccc1 + hydrogen atom, [H] | 112.1 |